Conformers of CC(=O)NCOCOCF (calculated, isolated molecules, atoms numbered as in the SMILES, hydrogens last, ±0.004 eV)

conformer: shape | relative energy (eV)
1: C1-C2-N4-C5 -180°; C2-N4-C5-O6 100°; N4-C5-O6-C7 -76°; C5-O6-C7-O8 -68°; O6-C7-O8-C9 145° | 0.000
2: C1-C2-N4-C5 -176°; C2-N4-C5-O6 96°; N4-C5-O6-C7 83°; C5-O6-C7-O8 -69°; O6-C7-O8-C9 -71° | 0.042
3: C1-C2-N4-C5 -24°; C2-N4-C5-O6 -67°; N4-C5-O6-C7 -83°; C5-O6-C7-O8 65°; O6-C7-O8-C9 70° | 0.057
4: C1-C2-N4-C5 10°; C2-N4-C5-O6 71°; N4-C5-O6-C7 63°; C5-O6-C7-O8 66°; O6-C7-O8-C9 72° | 0.079
5: C1-C2-N4-C5 17°; C2-N4-C5-O6 79°; N4-C5-O6-C7 179°; C5-O6-C7-O8 71°; O6-C7-O8-C9 75° | 0.120